# Heats of reaction, calculated (gas phase, 298.15 K, ±0.03 eV)

reaction	heat of reaction (eV)
Cc1ccc(C2CCOC2=O)cc1 + chlorine, ClCl → O=C1OCCC1c1ccc(CCl)cc1 + hydrogen chloride, Cl	-1.182
Cc1ccc(C2CCOC2=O)cc1 + nitric acid, O[N+](=O)[O-] → Cc1ccc(C2CCOC2=O)c([N+](=O)[O-])c1 + water, O	-1.256
BrCC(Br)C1CCC1 + methane, C → BrCC1CCC1 + bromoethane, CCBr	0.201
BrCC(Br)C1CCC1 + hydrogen chloride, Cl → ClC(CBr)C1CCC1 + hydrogen bromide, Br	0.094
C[Si](C)(C)CC(=O)C(O)c1ccc(C#N)cc1 + methane, C → CC(O)c1ccc(C#N)cc1 + C[Si](C)(C)CC=O	0.501
C[Si](C)(C)CC(=O)C(O)c1ccc(C#N)cc1 + chlorine, ClCl → C[Si](C)(C)CC(=O)C(O)(Cl)c1ccc(C#N)cc1 + hydrogen chloride, Cl	-1.367
CS(=O)(=O)C1COO1 + chlorine, ClCl → CS(=O)(=O)C1OOC1Cl + hydrogen chloride, Cl	-1.279
CS(=O)(=O)C1COO1 + chlorine, ClCl → O=S(=O)(CCl)C1COO1 + hydrogen chloride, Cl	-0.939